A relaxed molecule: computed positions (Å); atoms in the order of the SMILES, hydrogens last

CCNC(=O)[C@@H](N)CC(=O)O

C1: at (-1.905, 1.243, 2.081)
C2: at (-0.745, 0.325, 2.433)
N3: at (-0.340, -0.496, 1.307)
C4: at (0.637, -0.133, 0.473)
O5: at (1.323, 0.882, 0.617)
C6: at (0.895, -1.106, -0.682)
N7: at (-0.320, -1.841, -1.016)
C8: at (1.574, -0.385, -1.854)
C9: at (0.663, 0.650, -2.480)
O10: at (0.020, 0.438, -3.476)
O11: at (0.575, 1.819, -1.833)
H12: at (-1.628, 1.906, 1.264)
H13: at (-2.179, 1.851, 2.941)
H14: at (-2.779, 0.667, 1.777)
H15: at (0.124, 0.907, 2.728)
H16: at (-1.009, -0.336, 3.256)
H17: at (-0.885, -1.292, 1.012)
H18: at (1.611, -1.830, -0.286)
H19: at (-0.085, -2.687, -1.516)
H20: at (-0.900, -1.293, -1.643)
H21: at (1.813, -1.115, -2.624)
H22: at (2.492, 0.082, -1.500)
H23: at (1.046, 1.743, -0.981)